Conformers, computed (gas phase, atoms numbered as in the SMILES, hydrogens last, from a machine-learned potential, ±0.1 kcal/mol):

**C#C[C@@H](/C=C/CC)OC=C**

{"conformer": "1", "shape": "C2-C3-C4-C5 -3°; C4-C5-C6-C7 118°; C2-C3-O8-C9 74°; C3-O8-C9-C10 -5°", "relative_energy_kcal_per_mol": 0.00}
{"conformer": "2", "shape": "C2-C3-C4-C5 -2°; C4-C5-C6-C7 0°; C2-C3-O8-C9 74°; C3-O8-C9-C10 -4°", "relative_energy_kcal_per_mol": 0.01}
{"conformer": "3", "shape": "C2-C3-C4-C5 -118°; C4-C5-C6-C7 121°; C2-C3-O8-C9 73°; C3-O8-C9-C10 -3°", "relative_energy_kcal_per_mol": 0.09}
{"conformer": "4", "shape": "C2-C3-C4-C5 -6°; C4-C5-C6-C7 -1°; C2-C3-O8-C9 155°; C3-O8-C9-C10 2°", "relative_energy_kcal_per_mol": 1.34}
{"conformer": "5", "shape": "C2-C3-C4-C5 -6°; C4-C5-C6-C7 119°; C2-C3-O8-C9 155°; C3-O8-C9-C10 1°", "relative_energy_kcal_per_mol": 1.38}

**C#C[C@@H](/C=C\COC)OC=C**

{"conformer": "1", "shape": "C2-C3-C4-C5 -102°; C4-C5-C6-O7 42°; C5-C6-O7-C8 71°; C2-C3-O9-C10 74°; C3-O9-C10-C11 -2°", "relative_energy_kcal_per_mol": 0.00}
{"conformer": "2", "shape": "C2-C3-C4-C5 -110°; C4-C5-C6-O7 112°; C5-C6-O7-C8 -72°; C2-C3-O9-C10 74°; C3-O9-C10-C11 -3°", "relative_energy_kcal_per_mol": 0.15}
{"conformer": "3", "shape": "C2-C3-C4-C5 -104°; C4-C5-C6-O7 -113°; C5-C6-O7-C8 -175°; C2-C3-O9-C10 162°; C3-O9-C10-C11 3°", "relative_energy_kcal_per_mol": 0.59}
{"conformer": "4", "shape": "C2-C3-C4-C5 -94°; C4-C5-C6-O7 -73°; C5-C6-O7-C8 -67°; C2-C3-O9-C10 163°; C3-O9-C10-C11 -2°", "relative_energy_kcal_per_mol": 0.99}